**Reaction enthalpies from bond strengths, calculated (isolated molecules, 298.15 K, bond dissociation enthalpies in kJ/mol, from a machine-learned potential, ±3 kJ/mol)**

COc1cccc(C=CCC(C)=O)c1 + O -> CC(=O)CO + C=Cc1cccc(OC)c1; broken C-C in COc1cccc(C=CCC(C)=O)c1 397, O-H in O 496; formed C-O in CC(=O)CO 378, C-H in C=Cc1cccc(OC)c1 464; ΔH 893 - 842 = 51 kJ/mol